Calculated enthalpies of isomers of C13H16N2OS2 (isolated molecules, 298.15 K, from a machine-learned potential, ±1.2 kJ/mol)

isomer: ΔH relative to the lowest isomer listed (kJ/mol)
O=C(NCc1cccnc1)[C@]12CCC[C@H]1SCS2: 0.0
O=C(NCc1cccnc1)[C@]12CCC[C@@H]1SCS2: 33.9